A distorted molecule, computed positions (bohr), displacements from the relaxed shape (bohr), forces (hartree/bohr, ±0.00018) and work on the way back, half of force times distance (hartree). Atoms in the order of the SMILES, hydrogens last

O=C(O)C(NBr)C(=O)O:

O1: at (3.861, 1.590, -1.452); moved by (0.000, 0.000, 0.000); force (-0.0024, -0.0068, -0.0020); work (0.0000)
C2: at (1.725, 2.019, -0.824); moved by (0.000, 0.000, 0.000); force (-0.0001, 0.0258, 0.0099); work (0.0000)
O3: at (0.849, 4.316, -0.371); moved by (0.000, 0.000, 0.000); force (0.0126, -0.0098, -0.0079); work (0.0000)
C4: at (-0.218, -0.131, -0.605); moved by (0.000, 0.000, 0.000); force (0.0403, -0.0377, -0.0492); work (0.0000)
N5: at (1.086, -2.550, -0.551); moved by (0.000, 0.000, 0.000); force (0.0258, -0.0207, -0.0193); work (0.0000)
Br6: at (-0.304, -4.875, -2.867); moved by (0.000, 0.000, 0.000); force (0.0002, -0.0016, -0.0012); work (0.0000)
C7: at (-1.528, -0.381, 1.628); moved by (0.351, -0.577, -0.102); force (-0.1666, 0.3669, -0.0309); work (0.1335)
O8: at (-3.053, 2.125, 2.076); moved by (0.000, 0.000, 0.000); force (0.0768, -0.1048, -0.0350); work (0.0000)
O9: at (-1.916, -1.737, 3.299); moved by (0.000, 0.000, 0.000); force (0.0141, -0.1495, 0.0990); work (0.0000)
H10: at (-0.848, 4.185, 0.347); moved by (0.000, 0.000, 0.000); force (-0.0138, -0.0087, 0.0094); work (0.0000)
H11: at (-1.472, 0.069, -2.235); moved by (0.000, 0.000, 0.000); force (-0.0030, 0.0009, 0.0039); work (0.0000)
H12: at (2.883, -2.239, -1.169); moved by (0.000, 0.000, 0.000); force (0.0031, -0.0026, -0.0001); work (0.0000)
H13: at (-0.712, -2.964, 2.624); moved by (0.000, 0.000, 0.000); force (0.0131, -0.0515, 0.0234); work (0.0000)

Sum of the work: 0.1335 hartree. Energy above the relaxed shape: 0.1604 hartree